Calculated positions (Å), relaxed molecules. Atoms in the order of the SMILES, hydrogens last

atom	x (Å)	y (Å)	z (Å)
O1	1.851	0.631	-0.268
C2	0.432	0.665	-0.360
C3	-0.051	1.423	0.870
Si4	0.799	3.091	1.054
C5	-0.160	-0.721	-0.435
C6	-1.281	-0.982	-1.213
C7	-1.811	-2.267	-1.227
N8	-1.303	-3.287	-0.532
C9	-0.224	-3.026	0.212
C10	0.379	-1.777	0.294
H11	2.198	0.181	-1.042
H12	0.132	1.218	-1.257
H13	-1.131	1.568	0.802
H14	0.135	0.815	1.758
H15	2.149	2.964	1.626
H16	0.879	3.743	-0.269
H17	-0.011	3.943	1.950
H18	-1.736	-0.201	-1.809
H19	-2.682	-2.490	-1.830
H20	0.181	-3.862	0.768
H21	1.257	-1.629	0.908

Bonds of each atom but hydrogen, with their lengths:
O1: C2 1.422, H11 0.960
C2: O1 1.422, C3 1.523, C5 1.509, H12 1.096
C3: C2 1.523, Si4 1.881, H13 1.092, H14 1.092
Si4: C3 1.881, H15 1.472, H16 1.477, H17 1.478
C5: C2 1.509, C6 1.389, C10 1.392
C6: C5 1.389, C7 1.390, H18 1.083
C7: C6 1.390, N8 1.335, H19 1.083
N8: C7 1.335, C9 1.336
C9: N8 1.336, C10 1.389, H20 1.083
C10: C5 1.392, C9 1.389, H21 1.082

Aromatic bonds: C5:C6, C5:C10, C6:C7, C7:N8, N8:C9, C9:C10

C2 [C@H]: H12, C3, C5 anticlockwise seen from O1

SMILES: O[C@H](C[SiH3])c1ccncc1

---

atom	x (Å)	y (Å)	z (Å)
N1	-4.315	0.694	-1.544
C2	-4.289	1.326	-0.357
O3	-5.190	2.045	0.048
C4	-3.085	1.174	0.523
C5	-2.060	0.304	0.567
C6	-1.724	-0.848	-0.305
O7	-2.191	-1.049	-1.413
C8	-0.671	-1.783	0.258
C9	0.678	-1.105	0.244
C10	1.222	-0.677	-0.970
C11	2.450	-0.037	-1.002
C12	3.148	0.180	0.183
C13	4.465	0.893	0.119
F14	4.316	2.161	-0.289
F15	5.081	0.930	1.302
F16	5.300	0.306	-0.748
C17	2.621	-0.242	1.395
C18	1.385	-0.881	1.420
H19	-3.587	0.043	-1.800
H20	-5.148	0.794	-2.094
H21	-3.122	1.913	1.314
H22	-1.368	0.429	1.391
H23	-0.662	-2.678	-0.361
H24	-0.936	-2.058	1.279
H25	0.676	-0.844	-1.889
H26	2.868	0.292	-1.943
H27	3.168	-0.074	2.311
H28	0.975	-1.211	2.365

Bonds of each atom but hydrogen, with their lengths:
N1: C2 1.345, H19 1.010, H20 1.003
C2: N1 1.345, O3 1.222, C4 1.499
O3: C2 1.222
C4: C2 1.499, C5 1.345, H21 1.083
C5: C4 1.345, C6 1.483, H22 1.083
C6: C5 1.483, O7 1.219, C8 1.517
O7: C6 1.219
C8: C6 1.517, C9 1.510, H23 1.088, H24 1.090
C9: C8 1.510, C10 1.397, C18 1.390
C10: C9 1.397, C11 1.385, H25 1.082
C11: C10 1.385, C12 1.392, H26 1.081
C12: C11 1.392, C13 1.499, C17 1.387
C13: C12 1.499, F14 1.340, F15 1.334, F16 1.339
F14: C13 1.340
F15: C13 1.334
F16: C13 1.339
C17: C12 1.387, C18 1.392, H27 1.080
C18: C9 1.390, C17 1.392, H28 1.082

Double bonds: C2=O3, C4=C5, C6=O7
Aromatic bonds: C9:C10, C9:C18, C10:C11, C11:C12, C12:C17, C17:C18

C4=C5 Z: C2 and C6 on the same side

SMILES: NC(=O)/C=C\C(=O)Cc1ccc(C(F)(F)F)cc1